# Bond strengths of COC(=O)CCCCC(F)(F)F (calculated, gas phase, 298.15 K, from a machine-learned potential, ±0.5 kcal/mol)

bond: radicals formed | bond dissociation enthalpy (kcal/mol)
- C-C: [CH2]C(=O)OC + [CH2]CCC(F)(F)F | 86.4
- C-O: methyl radical, [CH3] + [O]C(=O)CCCCC(F)(F)F | 88.3
- C-C: [CH2]CC(=O)OC + [CH2]CC(F)(F)F | 90.5
- C-C: [CH2]CCC(=O)OC + [CH2]C(F)(F)F | 93.5
- C-C: CO[C]=O + [CH2]CCCC(F)(F)F | 94.0
- C-H: COC(=O)[CH]CCCC(F)(F)F + hydrogen atom, [H] | 94.2
- C-H: [CH2]OC(=O)CCCCC(F)(F)F + hydrogen atom, [H] | 99.5
- C-H: COC(=O)CC[CH]CC(F)(F)F + hydrogen atom, [H] | 100.2
- C-H: COC(=O)C[CH]CCC(F)(F)F + hydrogen atom, [H] | 100.5
- C-O: methoxy radical, C[O] + O=[C]CCCCC(F)(F)F | 100.9
- C-C: [CH2]CCCC(=O)OC + F[C](F)F | 101.8
- C-H: COC(=O)CCC[CH]C(F)(F)F + hydrogen atom, [H] | 102.2
- C-F: COC(=O)CCCC[C](F)F + fluorine atom, [F] | 127.7